Calculated positions (nm), a relaxed molecule. Atoms in the order of the SMILES, hydrogens last

{"atoms": ["C", "S", "O", "C", "O", "C", "C", "O", "C", "C", "O", "H", "H", "H", "H", "H", "H", "H", "H", "H", "H"],
 "positions": [[-0.1774, -0.2651, 0.0977], [-0.0369, -0.1564, 0.0752], [-0.021, -0.0759, 0.1997], [-0.1191, -0.0465, -0.0484], [-0.1228, -0.1129, -0.171], [-0.0441, 0.086, -0.0495], [0.1015, 0.0647, -0.0847], [0.1324, 0.0009, -0.1835], [0.2056, 0.1193, 0.0094], [0.2013, 0.2696, 0.0197], [0.1238, 0.339, -0.0415], [-0.2065, -0.3039, 0.0002], [-0.2577, -0.2075, 0.1432], [-0.1467, -0.346, 0.1634], [-0.2215, -0.0311, -0.0142], [-0.0364, -0.0995, -0.2126], [-0.0543, 0.1343, 0.0473], [-0.0881, 0.1505, -0.1256], [0.3051, 0.0883, -0.0225], [0.1874, 0.078, 0.1093], [0.2755, 0.3142, 0.088]]}

Bonds of each atom but hydrogen, with their lengths:
C1: S2 0.1791, H12 0.1089, H13 0.1088, H14 0.1086
S2: C1 0.1791, O3 0.1491, C4 0.1847
O3: S2 0.1491
C4: S2 0.1847, O5 0.1395, C6 0.1523, H15 0.1091
O5: C4 0.1395, H16 0.0968
C6: C4 0.1523, C7 0.1513, H17 0.1087, H18 0.1090
C7: C6 0.1513, O8 0.1216, C9 0.1506
O8: C7 0.1216
C9: C7 0.1506, C10 0.1507, H19 0.1090, H20 0.1096
C10: C9 0.1507, O11 0.1207, H21 0.1103
O11: C10 0.1207

Double bonds: S2=O3, C7=O8, C10=O11

SMILES: C[S@](=O)[C@H](O)CC(=O)CC=O